# Computed vibrations (gas phase, harmonic)

## O=[N+]([O-])CCc1ccccc1/C=N\O, C9H10N2O3

Vibrational wavenumbers, cm⁻¹: 25, 34, 69, 87, 122, 163, 193, 206, 240, 313, 361, 425, 459, 479, 482, 516, 584, 603, 666, 701, 732, 764, 775, 799, 840, 878, 888, 907, 949, 953, 974, 1005, 1039, 1067, 1072, 1136, 1179, 1204, 1216, 1231, 1293, 1305, 1321, 1338, 1345, 1384, 1390, 1420, 1480, 1483, 1506, 1533, 1609, 1625, 1650, 1697, 3064, 3114, 3134, 3169, 3170, 3180, 3196, 3200, 3210, 3830
Zero-point energy: 117.2 kcal/mol
Entropy at 298.15 K (vibrations below 60 cm^-1 counted as 60): 470.3 J/(mol K)
Rotational constants (GHz): 1.127, 0.471, 0.355

## O=[N+]([O-])CCc1ccnc2cccnc12, C10H9N3O2

Vibrational wavenumbers, cm⁻¹: 29, 32, 58, 106, 153, 179, 218, 311, 347, 437, 460, 476, 478, 503, 534, 566, 613, 627, 668, 697, 709, 804, 841, 843, 864, 871, 893, 971, 980, 983, 992, 1007, 1039, 1052, 1090, 1108, 1148, 1203, 1240, 1250, 1260, 1287, 1326, 1362, 1379, 1400, 1415, 1419, 1430, 1474, 1487, 1510, 1541, 1612, 1617, 1639, 1650, 3079, 3101, 3136, 3168, 3170, 3187, 3196, 3201, 3216
Zero-point energy: 115.3 kcal/mol
Entropy at 298.15 K (vibrations below 60 cm^-1 counted as 60): 454.5 J/(mol K)
Rotational constants (GHz): 1.073, 0.466, 0.386

## O=[N+]([O-])CN/C=C(/OC(F)(F)F)c1nsnc1OC(F)(F)F, C7H4F6N4O4S

Vibrational wavenumbers, cm⁻¹: 12, 25, 29, 36, 38, 46, 64, 84, 97, 104, 149, 176, 191, 247, 286, 292, 311, 340, 359, 370, 418, 449, 463, 486, 523, 541, 548, 567, 581, 616, 627, 647, 667, 687, 700, 709, 714, 738, 769, 814, 858, 882, 901, 922, 928, 940, 1020, 1145, 1186, 1211, 1229, 1249, 1255, 1263, 1278, 1295, 1313, 1333, 1353, 1356, 1372, 1403, 1478, 1493, 1534, 1557, 1632, 1721, 3108, 3178, 3198, 3539
Zero-point energy: 91.0 kcal/mol
Entropy at 298.15 K (vibrations below 60 cm^-1 counted as 60): 617.7 J/(mol K)
Rotational constants (GHz): 0.416, 0.163, 0.128

## O=[N+]([O-])CN/C=C(\OC(F)(F)F)c1nsnc1OC(F)(F)F, C7H4F6N4O4S

Vibrational wavenumbers, cm⁻¹: 12, 27, 28, 35, 36, 43, 65, 76, 86, 100, 136, 184, 193, 232, 255, 292, 304, 329, 357, 380, 416, 449, 454, 496, 524, 526, 548, 556, 572, 603, 626, 627, 643, 687, 698, 714, 720, 759, 772, 824, 864, 883, 896, 915, 920, 954, 1016, 1091, 1187, 1201, 1228, 1256, 1262, 1270, 1290, 1298, 1312, 1321, 1349, 1356, 1388, 1405, 1483, 1489, 1523, 1571, 1631, 1733, 3111, 3180, 3238, 3614
Zero-point energy: 91.0 kcal/mol
Entropy at 298.15 K (vibrations below 60 cm^-1 counted as 60): 623.1 J/(mol K)
Rotational constants (GHz): 0.256, 0.200, 0.131

## O=[N+]([O-])CNCc1cnno1, C4H6N4O3

Vibrational wavenumbers, cm⁻¹: 24, 32, 55, 111, 155, 269, 304, 362, 448, 505, 558, 628, 658, 672, 692, 723, 800, 836, 878, 970, 980, 986, 1042, 1104, 1124, 1222, 1258, 1265, 1292, 1344, 1387, 1395, 1410, 1438, 1482, 1508, 1532, 1620, 1634, 3027, 3106, 3112, 3173, 3293, 3584
Zero-point energy: 77.2 kcal/mol
Entropy at 298.15 K (vibrations below 60 cm^-1 counted as 60): 417.3 J/(mol K)
Rotational constants (GHz): 2.550, 0.612, 0.557

## O=[N+]([O-])CNc1nnsn1, C2H3N5O2S

Vibrational wavenumbers, cm⁻¹: 45, 58, 67, 220, 243, 350, 398, 521, 554, 559, 576, 638, 699, 713, 761, 845, 883, 891, 1007, 1100, 1206, 1216, 1296, 1345, 1358, 1406, 1474, 1540, 1591, 1634, 3125, 3196, 3627
Zero-point energy: 50.2 kcal/mol
Entropy at 298.15 K (vibrations below 60 cm^-1 counted as 60): 394.6 J/(mol K)
Rotational constants (GHz): 2.816, 0.704, 0.651